Calculated positions (Å), displacements from the relaxed shape (Å), forces (kcal/mol/Å, ±0.2) and work on the way back, half of force times distance (kcal/mol), distorted molecules. Atoms in the order of the SMILES, hydrogens last

## NC[C@H]1O[C@@H]1c1ccncc1

{"atoms": ["N", "C", "C", "O", "C", "C", "C", "C", "N", "C", "C", "H", "H", "H", "H", "H", "H", "H", "H", "H", "H"],
 "positions": [[0.103, -2.114, 2.608], [0.952, -0.884, 2.555], [0.93, -0.377, 1.155], [1.109, -1.273, 0.101], [-0.15, -0.616, 0.181], [-0.388, 0.234, -0.889], [-1.693, 0.826, -1.095], [-1.903, 1.664, -2.159], [-0.945, 2.137, -2.965], [0.233, 1.71, -2.742], [0.634, 0.763, -1.752], [0.11, -2.488, 3.541], [0.486, -2.818, 2.052], [0.364, -0.162, 3.182], [1.912, -1.056, 2.918], [1.583, 0.503, 1.048], [-0.927, -1.219, 0.445], [-2.587, 0.433, -0.523], [-2.865, 2.125, -2.309], [1.013, 1.957, -3.497], [1.597, 0.461, -1.665]],
 "displacements": [[-0.024, 0.021, 0.017], [0.027, 0.037, 0.023], [-0.028, -0.004, 0.021], [-0.039, 0.058, 0.01], [-0.043, 0.018, 0.021], [0.001, -0.091, 0.044], [-0.016, 0.013, 0.031], [-0.003, -0.075, -0.022], [0.001, -0.055, -0.012], [-0.052, 0.004, 0.023], [0.021, -0.021, 0.028], [0.038, -0.015, 0.0], [-0.083, 0.039, 0.014], [-0.111, 0.005, 0.001], [-0.051, -0.002, 0.055], [0.047, -0.035, 0.047], [0.005, 0.032, -0.048], [-0.091, -0.047, -0.021], [0.029, -0.009, -0.006], [-0.034, -0.117, -0.058], [-0.026, 0.05, 0.02]],
 "forces": [[-4.6, 34.1, 21.7], [-92.4, -15.7, 0.5], [26.5, 29.8, 5.5], [13.9, -33.2, -2.7], [53.2, -7.8, 27.8], [-16.2, 111.2, -83.8], [1.7, -52.4, 14.3], [-9.9, 24.7, 10.4], [-52.0, 15.9, -10.2], [94.8, -47.4, -5.0], [-108.6, 15.4, 12.4], [-2.2, 0.9, 7.7], [18.6, -27.4, -28.2], [23.9, -6.9, -9.3], [41.1, 1.4, 12.2], [-14.8, 0.0, -4.1], [-44.6, -37.7, 24.5], [28.3, 15.2, -12.5], [-7.2, -5.6, -1.6], [-12.2, 5.8, 17.1], [62.6, -20.4, 3.4]],
 "work": [[-0.6], [1.5], [0.4], [1.2], [0.9], [6.9], [0.1], [1.0], [0.4], [2.6], [1.1], [0.0], [1.5], [1.3], [0.7], [0.4], [1.3], [1.5], [0.1], [0.6], [1.3]]}

Sum of the work: 24.6 kcal/mol. Energy above the relaxed shape: 23.8 kcal/mol

## O=C(OCBr)OCB(O)O

{"atoms": ["O", "C", "O", "C", "Br", "O", "C", "B", "O", "O", "H", "H", "H", "H", "H", "H"],
 "positions": [[-0.162, -0.642, 1.834], [0.01, -0.979, 0.635], [0.224, -2.059, 0.169], [0.177, -3.173, 0.928], [2.035, -3.282, 1.761], [-0.175, -0.071, -0.325], [-0.301, 1.343, 0.159], [-0.191, 2.355, -1.164], [0.237, 1.867, -2.367], [-0.317, 3.631, -1.038], [-0.065, -3.09, 1.885], [-0.002, -4.029, 0.654], [-1.341, 1.442, 0.468], [0.274, 1.713, 1.011], [0.39, 0.783, -2.327], [-0.568, 3.981, -1.79]],
 "displacements": [[0.116, 0.02, 0.007], [0.081, -0.104, -0.033], [0.049, 0.025, 0.049], [-0.111, -0.042, -0.114], [-0.05, -0.043, -0.008], [-0.124, -0.084, -0.009], [0.025, -0.033, 0.075], [0.019, 0.076, 0.045], [0.101, 0.101, 0.049], [0.152, 0.028, 0.034], [0.312, -0.095, 0.0], [-0.119, 0.021, 0.155], [-0.022, 0.016, -0.064], [-0.11, 0.039, 0.156], [0.102, -0.036, 0.041], [-0.197, -0.099, 0.109]],
 "forces": [[19.4, -39.5, -58.1], [-71.7, 222.0, 153.3], [11.6, -178.1, -113.0], [127.6, 165.5, 75.7], [15.0, -13.7, -11.6], [25.9, 35.9, 1.2], [-32.2, 19.0, -46.2], [45.2, -111.8, 18.5], [4.8, -102.6, -0.8], [11.2, 7.2, 142.0], [-69.2, 32.8, 80.5], [-44.1, -187.6, -108.6], [-1.3, -3.4, 6.2], [10.4, -22.4, -5.2], [-17.6, 101.1, 0.2], [-34.8, 75.7, -134.1]],
 "work": [[-0.5], [17.0], [4.7], [14.9], [0.0], [3.1], [2.4], [3.4], [5.0], [-3.4], [12.4], [7.8], [0.2], [1.4], [2.7], [7.6]]}

Sum of the work: 78.7 kcal/mol. Energy above the relaxed shape: 85.9 kcal/mol

## CO[C@](O)(CO)c1ccc(Cl)cc1

{"atoms": ["C", "O", "C", "O", "C", "O", "C", "C", "C", "C", "Cl", "C", "C", "H", "H", "H", "H", "H", "H", "H", "H", "H", "H", "H"],
 "positions": [[1.829, -1.448, -1.087], [0.698, -0.796, -1.651], [-0.417, -0.707, -0.783], [-0.803, -1.968, -0.317], [-1.519, -0.133, -1.668], [-1.847, -1.064, -2.682], [-0.137, 0.193, 0.398], [-0.612, -0.111, 1.67], [-0.379, 0.752, 2.736], [0.328, 1.925, 2.516], [0.629, 3.002, 3.838], [0.808, 2.249, 1.253], [0.571, 1.378, 0.198], [2.595, -1.444, -1.856], [1.589, -2.472, -0.807], [2.192, -0.911, -0.209], [-1.281, -2.377, -1.048], [-2.416, 0.021, -1.073], [-1.191, 0.821, -2.084], [-1.055, -1.174, -3.216], [-1.155, -1.03, 1.827], [-0.738, 0.519, 3.726], [1.528, 3.438, 1.061], [0.952, 1.61, -0.787]],
 "displacements": [[0.0, 0.0, 0.0], [0.0, 0.0, 0.0], [0.0, 0.0, 0.0], [0.0, 0.0, 0.0], [0.0, 0.0, 0.0], [0.0, 0.0, 0.0], [0.0, 0.0, 0.0], [0.0, 0.0, 0.0], [0.0, 0.0, 0.0], [0.0, 0.0, 0.0], [0.0, 0.0, 0.0], [0.0, 0.0, 0.0], [0.0, 0.0, 0.0], [0.0, 0.0, 0.0], [0.0, 0.0, 0.0], [0.0, 0.0, 0.0], [0.0, 0.0, 0.0], [0.0, 0.0, 0.0], [0.0, 0.0, 0.0], [0.0, 0.0, 0.0], [0.0, 0.0, 0.0], [0.0, 0.0, 0.0], [0.167, 0.274, -0.044], [0.0, 0.0, 0.0]],
 "forces": [[0.2, 0.4, 0.1], [-0.3, -0.2, 0.2], [0.2, -0.3, -1.0], [0.6, 1.1, 0.9], [0.1, 0.2, -0.2], [0.3, -0.1, -0.3], [-0.4, 0.2, 2.4], [0.3, 0.2, 0.4], [-0.1, -1.0, -3.1], [4.9, 9.1, 1.9], [-0.6, -0.7, 0.3], [49.5, 80.7, -14.9], [3.8, 6.0, -3.0], [-0.1, -0.1, 0.2], [0.0, 0.0, 0.1], [-0.1, -0.2, -0.3], [-0.4, -0.5, -0.8], [-0.1, 0.0, 0.1], [0.0, -0.1, 0.2], [-0.3, 0.1, 0.2], [-0.2, -0.4, 0.0], [0.1, 0.3, 0.6], [-57.3, -94.2, 15.9], [-0.1, -0.5, 0.0]],
 "work": [[0.0], [0.0], [0.0], [0.0], [0.0], [0.0], [0.0], [0.0], [0.0], [0.0], [0.0], [0.0], [0.0], [0.0], [0.0], [0.0], [0.0], [0.0], [0.0], [0.0], [0.0], [0.0], [18.0], [0.0]]}

Sum of the work: 18.0 kcal/mol. Energy above the relaxed shape: 24.2 kcal/mol